## Calculated electron affinities of radicals (isolated molecules, 298.15 K, machine-learned potential, ±0.5 kcal/mol)

radical	anion	electron affinity (kcal/mol)
C[N]C(=O)C(N)B(O)O	C[N-]C(=O)C(N)B(O)O	76.2
CNC(=O)[C](N)B(O)O	CNC(=O)[C-](N)B(O)O	34.7
CNC(=O)C([NH])B(O)O	CNC(=O)C([NH-])B(O)O	44.2
CNC(=O)C(N)B([O])O	CNC(=O)C(N)B([O-])O	92.0
CNC(=O)[C](N)C(=O)O	CNC(=O)[C-](N)C(=O)O	46.0
CNC(=O)C(N)C([O])=O	CNC(=O)C(N)C(=O)[O-]	96.7
C[N]C(=O)C(N)C(C)C	C[N-]C(=O)C(N)C(C)C	65.2
CNC(=O)[C](N)C(C)C	CNC(=O)[C-](N)C(C)C	21.6
CNC(=O)C([NH])C(C)C	CNC(=O)C([NH-])C(C)C	36.9
C[N]C(=O)C(N)C(F)F	C[N-]C(=O)C(N)C(F)F	72.6
CNC(=O)[C](N)C(F)F	CNC(=O)[C-](N)C(F)F	38.5
C[N]C(=O)C(N)C(N)=O	C[N-]C(=O)C(N)C(N)=O	75.5
CNC(=O)[C](N)C(N)=O	CNC(=O)[C-](N)C(N)=O	41.8
CNC(=O)C([NH])C(N)=O	CNC(=O)C([NH-])C(N)=O	40.9
CNC(=O)C(N)C([NH])=O	CNC(=O)C(N)C([NH-])=O	78.6
C[N]C(=O)C(N)C1CO1	C[N-]C(=O)C(N)C1CO1	69.3
CNC(=O)C([NH])C1CO1	CNC(=O)C([NH-])C1CO1	38.4
C[N]C(=O)C(N)C=O	C[N-]C(=O)C(N)C=O	75.9
CNC(=O)[C](N)C=O	CNC(=O)[C-](N)C=O	49.1
CNC(=O)C([NH])C=O	CNC(=O)C([NH-])C=O	42.9
C[N]C(=O)C(N)CCO	C[N-]C(=O)C(N)CCO	74.0
CNC(=O)[C](N)CCO	CNC(=O)[C-](N)CCO	30.0